Computed positions (Å), relaxed molecules. Atoms in the order of the SMILES, hydrogens last

**C1=C(c2ccccc2)[C@@H](c2cccs2)CC1**

30
C1=C(c2ccccc2)[C@@H](c2cccs2)CC1
C 0.472 1.303 1.674
C 0.506 0.226 0.872
C -0.198 -1.049 1.061
C -0.307 -1.966 0.011
C -0.975 -3.174 0.186
C -1.542 -3.490 1.412
C -1.434 -2.589 2.470
C -0.767 -1.385 2.297
C 1.346 0.518 -0.359
C 0.473 0.814 -1.550
C -0.784 1.351 -1.582
C -1.281 1.531 -2.903
C -0.393 1.124 -3.855
S 1.048 0.524 -3.147
C 2.171 1.746 0.085
C 1.306 2.436 1.149
H -0.116 1.377 2.579
H 0.116 -1.729 -0.955
H -1.051 -3.865 -0.642
H -2.060 -4.429 1.549
H -1.863 -2.829 3.432
H -0.673 -0.705 3.131
H 2.000 -0.321 -0.604
H -1.336 1.591 -0.684
H -2.254 1.936 -3.134
H -0.507 1.138 -4.925
H 3.095 1.396 0.548
H 2.430 2.392 -0.752
H 0.670 3.212 0.714
H 1.906 2.914 1.924

**CP(C)c1cc(CC#N)no1**

20
CP(C)c1cc(CC#N)no1
C 1.380 2.049 -1.777
P 1.124 0.230 -1.808
C -0.336 0.148 -2.919
C 0.267 0.045 -0.214
C 0.484 -0.808 0.821
C -0.520 -0.466 1.765
C -0.775 -1.039 3.126
C -0.781 -2.503 3.107
N -0.765 -3.658 3.083
N -1.279 0.509 1.337
O -0.787 0.844 0.083
H 1.768 2.356 -2.747
H 2.122 2.298 -1.021
H 0.458 2.589 -1.569
H -1.119 0.842 -2.617
H -0.010 0.389 -3.930
H -0.733 -0.866 -2.924
H 1.234 -1.575 0.892
H -0.003 -0.711 3.823
H -1.733 -0.675 3.492